Relaxed molecules: calculated positions (Å); atoms in the order of the SMILES, hydrogens last

atom  x (Å)   y (Å)   z (Å)
N1    -1.742  2.465   -1.136
C2    -1.149  1.518   -0.847
C3    -0.293  0.375   -0.446
O4    -0.319  -0.537  -1.476
C5    1.104   0.897   -0.112
C6    2.022   -0.171  0.430
F7    2.174   -1.188  -0.522
O8    -0.778  -0.166  0.795
C9    -1.875  -0.966  0.769
F10   -2.349  -1.018  2.001
F11   -1.576  -2.206  0.393
F12   -2.824  -0.512  -0.037
H13   0.449   -1.115  -1.385
H14   1.012   1.684   0.637
H15   1.516   1.336   -1.019
H16   3.010   0.237   0.626
H17   1.623   -0.632  1.329

SMILES: N#C[C@@](O)(CCF)OC(F)(F)F


atom  x (Å)   y (Å)   z (Å)
C1    1.594   -2.479  -0.440
C2    1.170   -1.786  0.450
C3    0.675   -0.916  1.518
C4    0.862   0.546   1.191
C5    -0.032  1.572   1.818
C6    -0.170  1.266   0.351
C7    -1.378  0.549   -0.135
C8    -1.507  0.017   -1.354
C9    -0.459  0.020   -2.419
H10   1.961   -3.097  -1.221
H11   1.197   -1.159  2.446
H12   -0.383  -1.125  1.682
H13   1.889   0.838   1.019
H14   -0.823  1.208   2.461
H15   0.396   2.518   2.114
H16   0.235   2.005   -0.327
H17   -2.210  0.463   0.554
H18   -2.446  -0.466  -1.600
H19   0.468   0.471   -2.073
H20   -0.235  -1.001  -2.727
H21   -0.802  0.558   -3.304

SMILES: C#CC[C@@H]1C[C@@H]1/C=C\C